**Enthalpies of isomers of C7H8O3S, computed (gas phase, 298.15 K, ±2 kJ/mol)**

isomer: enthalpy above the lowest of these (kJ/mol)
- C#CCCC(=O)OC(=O)CS: 133
- COC(=O)c1cscc1CO: 0
- CC(=O)OOCc1cccs1: 249